## Bonds broken and formed (computed, isolated molecules, 298.15 K, bond dissociation enthalpies in kJ/mol, ±2 kJ/mol)

COC(=O)c1coc(CN)n1 + ClCl → NCCl + COC(=O)c1coc(Cl)n1
Broken: C-C in COC(=O)c1coc(CN)n1 443.4, Cl-Cl in ClCl 242.0
Formed: C-Cl in NCCl 342.8, C-Cl in COC(=O)c1coc(Cl)n1 416.7
ΔH = 685.4 - 759.5 = -74.1 kJ/mol